Computed enthalpies of isomers (isolated molecules, 298.15 K)

C5H11NO4S2 (±0.5 kcal/mol):

isomer: relative enthalpy (kcal/mol)
CSCS(=O)(=O)NCOC(C)=O: 0.0
CSCNS(=O)(=O)COC(C)=O: 9.6

C7H12O3 (±0.2 kcal/mol):

COC/C=C(\O)C[C@@H]1CO1: 0.0
COC/C=C(/O)C[C@@H]1CO1: 2.3

C4H7BrO2S (±0.18 kcal/mol):

CS(=O)(=O)/C=C/CBr: 0.0
CS(=O)(=O)/C=C\CBr: 1.5

C16H26N4O2S (±0.3 kcal/mol):

C[C@@H](CNC(=O)[C@@]12CCCC[C@H]1CCC2)NCOc1ncns1: 0.0
C[C@@H](CNC(=O)[C@]12CCCC[C@H]1CCC2)NCOc1ncns1: 0.2
C[C@@H](CNC(=O)[C@@]12CCCC[C@@H]1CCC2)NCOc1ncns1: 0.3
C[C@@H](CNC(=O)[C@]12CCCC[C@@H]1CCC2)NCOc1ncns1: 3.2

C10H9N3O2Si (±0.7 kcal/mol):

O=[N+]([O-])c1ccc(-c2nccc([SiH3])n2)cc1: 0.0
O=[N+]([O-])c1ccc(-c2ccnc([SiH3])n2)cc1: 2.7

C16H18N4 (±0.3 kcal/mol):

C(=C/c1nc2c([nH]1)C[C@@H]1CCC[C@H]1C2)/c1ncccn1: 0.0
C(=C/c1nc2c([nH]1)C[C@@H]1CCC[C@@H]1C2)/c1ncccn1: 1.4
C(=C\c1nc2c([nH]1)C[C@@H]1CCC[C@H]1C2)/c1ncccn1: 2.1
C(=C\c1nc2c([nH]1)C[C@@H]1CCC[C@@H]1C2)/c1ncccn1: 3.5

C14H27N2O2P (±0.3 kcal/mol):

CP(C)NC[C@@H]1C[C@@H]2CCCCN[C@H]2C[C@H]1C(=O)O: 0.0
CP(C)NC[C@@H]1C[C@H]2CCCCN[C@@H]2C[C@@H]1C(=O)O: 1.1
CP(C)NC[C@@H]1C[C@@H]2CCCCN[C@H]2C[C@@H]1C(=O)O: 1.6
CP(C)NC[C@@H]1C[C@@H]2CCCCN[C@@H]2C[C@@H]1C(=O)O: 2.7

C13H15FO2 (±0.3 kcal/mol):

C=CO[C@@H](/C=C/CCO)c1ccc(F)cc1: 0.0
C=CO[C@@H](/C=C\CCO)c1ccc(F)cc1: 0.8